Conformers of CC(=O)C/C=C\c1cccc(-c2ccccc2)c1 (calculated, gas phase, atoms numbered as in the SMILES, hydrogens last, machine-learned potential, ±0.4 kJ/mol):

| conformer | shape | energy above the lowest (kJ/mol) |
| --- | --- | --- |
| 1 | C1-C2-C4-C5 167°; C2-C4-C5-C6 -100°; C5-C6-C7-C8 -138°; C10-C11-C12-C13 -143° | 0.0 |
| 2 | C1-C2-C4-C5 -64°; C2-C4-C5-C6 -102°; C5-C6-C7-C8 35°; C10-C11-C12-C13 -38° | 1.5 |
| 3 | C1-C2-C4-C5 173°; C2-C4-C5-C6 -147°; C5-C6-C7-C8 145°; C10-C11-C12-C13 -39° | 1.9 |
| 4 | C1-C2-C4-C5 -172°; C2-C4-C5-C6 -105°; C5-C6-C7-C8 49°; C10-C11-C12-C13 -144° | 3.3 |
| 5 | C1-C2-C4-C5 175°; C2-C4-C5-C6 -116°; C5-C6-C7-C8 -81°; C10-C11-C12-C13 -38° | 8.5 |